Isomers (computed, gas phase, 298.15 K, from a machine-learned potential, ±0.3 kcal/mol):

C15H22Si

| isomer | relative enthalpy (kcal/mol) |
| --- | --- |
| C[Si](C)(C)c1cccc(/C=C/C2CCC2)c1 | 0.0 |
| C[Si](C)(C)c1cccc(/C=C\C2CCC2)c1 | 1.1 |

C12H16BNO2

| isomer | relative enthalpy (kcal/mol) |
| --- | --- |
| C=C[C@H](C[C@@H](C=C)c1ccncc1)B(O)O | 0.0 |
| C=C[C@@H](C[C@@H](C=C)B(O)O)c1ccncc1 | 0.1 |

C11H21NO

| isomer | relative enthalpy (kcal/mol) |
| --- | --- |
| CC(=O)N[C@H]1CCCC[C@H](C)CC1 | 0.0 |
| CC(=O)N[C@H]1CCCC[C@@H](C)CC1 | 0.1 |